# Computed reaction enthalpies from bond strengths (isolated molecules, 298.15 K, bond dissociation enthalpies in kcal/mol, ±0.6 kcal/mol)

O=[N+]([O-])C1CCN(F)C1 + hydrogen bromide, Br → O=[N+]([O-])C1CCN(Br)C1 + hydrogen fluoride, F
Broken: N-F in O=[N+]([O-])C1CCN(F)C1 69.2, Br-H in hydrogen bromide, Br 87.2
Formed: N-Br in O=[N+]([O-])C1CCN(Br)C1 44.8, F-H in hydrogen fluoride, F 136.3
ΔH = 156.4 - 181.1 = -24.7 kcal/mol

ON=Cc1ccccn1 + water, O → ON=Cc1cccc(O)n1 + hydrogen, [H][H]
Broken: C-H in ON=Cc1ccccn1 107.7, O-H in water, O 118.6
Formed: C-O in ON=Cc1cccc(O)n1 115.0, H-H in hydrogen, [H][H] 104.1
ΔH = 226.3 - 219.1 = 7.2 kcal/mol

CC(=O)Nc1coc(C(C)(C)C)n1 + chloromethane, CCl → CC(=O)Nc1coc(C)n1 + CC(C)(C)Cl
Broken: C-C in CC(=O)Nc1coc(C(C)(C)C)n1 110.6, C-Cl in chloromethane, CCl 83.6
Formed: C-C in CC(=O)Nc1coc(C)n1 114.1, C-Cl in CC(C)(C)Cl 85.4
ΔH = 194.2 - 199.5 = -5.3 kcal/mol

CC(=O)OC(O)C(=O)OC[N+](=O)[O-] + hydrogen peroxide, OO → O=C(O)OC[N+](=O)[O-] + CC(=O)OC(O)O
Broken: C-C in CC(=O)OC(O)C(=O)OC[N+](=O)[O-] 90.2, O-O in hydrogen peroxide, OO 50.1
Formed: C-O in O=C(O)OC[N+](=O)[O-] 114.5, C-O in CC(=O)OC(O)O 104.0
ΔH = 140.3 - 218.5 = -78.2 kcal/mol